## Conformers of CC(=O)CNC(=O)NCN, computed (isolated molecules, atoms numbered as in the SMILES, hydrogens last, machine-learned potential, ±0.1 kcal/mol)

conformer,shape,relative energy (kcal/mol)
1,C1-C2-C4-N5 -161°; C2-C4-N5-C6 71°; C4-N5-C6-O7 13°; N5-C6-N8-C9 -17°; C6-N8-C9-N10 71°; hydrogen bond N5-H···N10 2.11 Å,0.00
2,C1-C2-C4-N5 171°; C2-C4-N5-C6 -77°; C4-N5-C6-O7 -24°; N5-C6-N8-C9 -40°; C6-N8-C9-N10 78°; hydrogen bond N5-H···N10 2.08 Å,0.39
3,C1-C2-C4-N5 29°; C2-C4-N5-C6 -88°; C4-N5-C6-O7 -4°; N5-C6-N8-C9 26°; C6-N8-C9-N10 -75°; hydrogen bond N5-H···N10 2.10 Å,0.42
4,C1-C2-C4-N5 30°; C2-C4-N5-C6 -96°; C4-N5-C6-O7 8°; N5-C6-N8-C9 -24°; C6-N8-C9-N10 73°; hydrogen bond N5-H···N10 2.09 Å,0.78
5,C1-C2-C4-N5 174°; C2-C4-N5-C6 154°; C4-N5-C6-O7 11°; N5-C6-N8-C9 -169°; C6-N8-C9-N10 -167°,1.08